Computed geometry (gas phase, Å, at the energy minimum)

CC(C)(C)[C@H]1CCC[C@H](Cl)[C@]1(C)/C=N/[C@@H]1NCC[C@H]2CCC[C@H]21, C20H35ClN2:

58
C20H35ClN2
C -0.58 1.06 -4.22
C -0.76 -0.06 -3.19
C 0.64 -0.48 -2.75
C -1.40 -1.26 -3.91
C -1.64 0.51 -2.03
C -3.12 0.60 -2.46
C -4.00 1.32 -1.46
C -3.92 0.66 -0.10
C -2.48 0.56 0.37
Cl -1.91 2.25 0.73
C -1.54 -0.16 -0.63
C -1.93 -1.64 -0.61
C -0.16 0.00 -0.03
N 0.36 -0.89 0.71
C 1.64 -0.57 1.31
N 2.56 -1.65 1.02
C 3.95 -1.32 1.36
C 4.01 -0.35 2.53
C 2.88 -0.58 3.53
C 2.84 0.53 4.60
C 1.99 1.62 3.96
C 0.85 0.84 3.31
C 1.49 -0.48 2.83
H -0.06 1.91 -3.78
H -1.53 1.41 -4.62
H 0.02 0.70 -5.06
H 1.21 -0.78 -3.63
H 0.63 -1.32 -2.06
H 1.18 0.34 -2.27
H -1.58 -2.09 -3.23
H -0.72 -1.61 -4.69
H -2.34 -0.99 -4.39
H -1.29 1.53 -1.87
H -3.18 1.10 -3.43
H -3.52 -0.41 -2.62
H -5.04 1.32 -1.81
H -3.70 2.37 -1.38
H -4.50 1.20 0.65
H -4.32 -0.36 -0.16
H -2.41 0.06 1.33
H -2.87 -1.81 -1.13
H -2.03 -2.00 0.42
H -1.16 -2.25 -1.08
H 0.34 0.96 -0.22
H 2.00 0.41 0.92
H 2.48 -1.91 0.05
H 4.49 -0.89 0.51
H 4.46 -2.25 1.62
H 4.97 -0.44 3.04
H 3.95 0.68 2.16
H 3.00 -1.56 3.98
H 3.84 0.86 4.89
H 2.34 0.16 5.50
H 1.64 2.36 4.68
H 2.57 2.16 3.21
H 0.08 0.63 4.05
H 0.37 1.38 2.49
H 0.88 -1.34 3.10

Rotational constants (GHz): 0.396, 0.148, 0.122

CC(C)(C)[C@H]1CCC[C@@H](Cl)[C@]1(C)/C=N\[C@H]1NCC[C@H]2CCC[C@H]21, C20H35ClN2:

58
C20H35ClN2
C -1.40 -2.44 -0.52
C -0.51 -3.13 0.51
C -1.37 -4.21 1.18
C 0.63 -3.84 -0.24
C 0.00 -2.18 1.65
C 1.16 -2.84 2.42
C 1.52 -2.10 3.69
C 1.90 -0.66 3.37
C 0.75 -0.01 2.63
Cl 1.13 1.74 2.38
C 0.35 -0.69 1.28
C 1.50 -0.59 0.28
C -0.95 0.03 0.93
N -1.37 0.77 -0.01
C -0.65 1.11 -1.21
N -1.61 0.98 -2.30
C -1.06 1.45 -3.57
C -0.56 2.89 -3.51
C 0.48 3.06 -2.41
C 0.71 4.53 -2.07
C -0.48 4.92 -1.18
C -0.99 3.60 -0.56
C -0.04 2.51 -1.07
H -2.26 -1.95 -0.06
H -1.79 -3.20 -1.21
H -0.88 -1.70 -1.12
H -1.71 -4.93 0.44
H -2.25 -3.77 1.65
H -0.82 -4.76 1.95
H 1.32 -3.14 -0.70
H 0.19 -4.45 -1.03
H 1.20 -4.50 0.42
H -0.84 -2.09 2.36
H 0.88 -3.87 2.66
H 2.04 -2.90 1.78
H 2.35 -2.60 4.20
H 0.67 -2.11 4.38
H 2.09 -0.09 4.28
H 2.80 -0.62 2.77
H -0.13 -0.01 3.27
H 1.24 -1.06 -0.66
H 2.38 -1.09 0.66
H 1.76 0.45 0.09
H -1.67 -0.10 1.74
H 0.16 0.42 -1.46
H -2.44 1.50 -2.05
H -1.83 1.33 -4.33
H -0.24 0.78 -3.84
H -1.41 3.55 -3.33
H -0.13 3.18 -4.47
H 1.40 2.56 -2.71
H 0.80 5.16 -2.96
H 1.65 4.63 -1.51
H -1.26 5.39 -1.77
H -0.19 5.64 -0.41
H -2.02 3.39 -0.87
H -1.00 3.62 0.53
H 0.81 2.44 -0.38

Rotational constants (GHz): 0.390, 0.163, 0.128

CC(C)(C)[C@H]1CCC[C@](F)([N+](=O)[O-])C[C@@H]1[Si](C)(C)C, C14H28FNO2Si:

47
C14H28FNO2Si
C -2.27 -1.49 -0.75
C -2.15 -0.03 -0.31
C -2.37 0.82 -1.56
C -3.29 0.28 0.65
C -0.78 0.39 0.33
C -0.64 0.09 1.84
C -0.71 -1.36 2.31
C 0.59 -2.15 2.17
C 1.12 -2.20 0.76
F 0.27 -2.87 -0.05
N 2.39 -3.07 0.82
O 3.30 -2.61 1.49
O 2.41 -4.12 0.21
C 1.55 -0.88 0.13
C 0.47 0.01 -0.51
Si 1.42 1.57 -1.05
C 2.96 1.09 -1.99
C 0.41 2.70 -2.15
C 1.90 2.53 0.48
H -3.24 -1.63 -1.22
H -2.19 -2.20 0.07
H -1.51 -1.76 -1.49
H -1.58 0.67 -2.30
H -3.31 0.55 -2.03
H -2.40 1.88 -1.32
H -3.24 1.32 1.00
H -4.25 0.15 0.15
H -3.29 -0.37 1.53
H -0.86 1.49 0.32
H 0.31 0.53 2.18
H -1.42 0.65 2.35
H -0.95 -1.35 3.38
H -1.52 -1.88 1.82
H 1.37 -1.71 2.79
H 0.43 -3.17 2.51
H 2.11 -0.35 0.90
H 2.27 -1.13 -0.65
H 0.14 -0.50 -1.42
H 3.43 1.99 -2.41
H 2.73 0.43 -2.83
H 3.70 0.59 -1.36
H 1.03 3.55 -2.43
H 0.09 2.21 -3.07
H -0.48 3.09 -1.66
H 1.03 2.84 1.06
H 2.55 1.96 1.14
H 2.45 3.43 0.20

Rotational constants (GHz): 0.404, 0.297, 0.217

CC(C)(C)[C@H]1CCC[C@@](F)([N+](=O)[O-])C[C@@H]1[Si](C)(C)C, C14H28FNO2Si:

47
C14H28FNO2Si
C 2.60 0.78 1.28
C 2.36 0.35 -0.17
C 3.49 -0.60 -0.58
C 2.47 1.58 -1.07
C 0.97 -0.34 -0.36
C 0.98 -1.75 0.24
C -0.36 -2.49 0.29
C -1.10 -2.29 1.60
C -1.66 -0.89 1.76
F -2.75 -0.75 0.96
N -2.18 -0.76 3.20
O -1.35 -0.91 4.08
O -3.36 -0.52 3.37
C -0.72 0.29 1.55
C -0.21 0.55 0.12
Si -1.53 0.91 -1.22
C -0.66 1.88 -2.57
C -2.29 -0.56 -2.07
C -2.84 2.02 -0.49
H 3.60 1.21 1.37
H 2.54 -0.05 1.97
H 1.89 1.55 1.60
H 3.31 -1.01 -1.58
H 3.60 -1.44 0.11
H 4.44 -0.06 -0.61
H 1.72 2.34 -0.84
H 2.36 1.31 -2.12
H 3.45 2.05 -0.94
H 0.87 -0.47 -1.44
H 1.67 -2.35 -0.36
H 1.40 -1.73 1.25
H -0.99 -2.21 -0.55
H -0.18 -3.56 0.19
H -0.43 -2.48 2.44
H -1.95 -2.97 1.68
H -1.26 1.17 1.89
H 0.12 0.15 2.24
H 0.19 1.57 0.20
H -1.39 2.14 -3.34
H -0.22 2.81 -2.20
H 0.13 1.31 -3.05
H -2.90 -1.18 -1.41
H -2.94 -0.19 -2.87
H -1.54 -1.19 -2.55
H -3.48 2.41 -1.28
H -2.39 2.88 0.01
H -3.47 1.51 0.24

Rotational constants (GHz): 0.430, 0.291, 0.223